## Effects of one substituent, calculated (isolated molecules)

### Length of the C:N bond

substituent	molecule	length of the C:N bond (Å)
mercapto	Sc1cc(S)on1	1.309
amino	Nc1cc(S)on1	1.310
cyclopropyl	Sc1cc(C2CC2)no1	1.310
methoxycarbonyl	COC(=O)c1cc(S)on1	1.311
acetamido	CC(=O)Nc1cc(S)on1	1.311
silyl	[SiH3]c1cc(S)on1	1.313
cyano	N#Cc1cc(S)on1	1.314
ethynyl	C#Cc1cc(S)on1	1.316

### Length of the C=S bond

substituent	molecule	length of the C=S bond (Å)
cyano	CCCOC(=S)CC#N	1.626
trifluoromethyl	CCCOC(=S)CC(F)(F)F	1.627
trifluoromethoxy	CCCOC(=S)COC(F)(F)F	1.628
H	CCCOC(C)=S	1.631
4-methylphenyl	CCCOC(=S)Cc1ccc(C)cc1	1.632
acetamido	CCCOC(=S)CNC(C)=O	1.632
isopropyl	CCCOC(=S)CC(C)C	1.634